Bond dissociation enthalpy by substituent (calculated, isolated molecules, 298.15 K, ±0.02 eV):

substituent: molecule | product | bond dissociation enthalpy (eV)
isopropyl: CSc1cccc(C(C)C)c1 | CSc1[c]c(C(C)C)ccc1 + [H] | 4.829
amino: CSc1cccc(N)c1 | CSc1[c]c(N)ccc1 + [H] | 4.853
benzyl: CSc1cccc(Cc2ccccc2)c1 | CSc1[c]c(Cc2ccccc2)ccc1 + [H] | 4.872
bromo: CSc1cccc(Br)c1 | CSc1[c]c(Br)ccc1 + [H] | 4.918
formyl: CSc1cccc(C=O)c1 | CSc1[c]c(C=O)ccc1 + [H] | 4.960